## Acidities, computed (isolated molecules, 298.15 K, ±0.02 eV)

### CSc1ccc2ccc(N)nc2c1

| ion formed | atom | deprotonation enthalpy (eV) |
| --- | --- | --- |
| CSc1ccc2ccc([NH-])nc2c1 | N | 15.344 |

### CSc1ccc2ccc(O)cc2n1

| ion formed | atom | deprotonation enthalpy (eV) |
| --- | --- | --- |
| CSc1ccc2ccc([O-])cc2n1 | O | 14.698 |

### CSc1ccc2ccc(O)nc2c1

| ion formed | atom | deprotonation enthalpy (eV) |
| --- | --- | --- |
| CSc1ccc2ccc([O-])nc2c1 | O | 14.791 |

### CSc1ccc2ccc(OC(C)=O)nc2c1

| ion formed | atom | deprotonation enthalpy (eV) |
| --- | --- | --- |
| [CH2-]C(=O)Oc1ccc2ccc(SC)cc2n1 | C | 15.438 |

### CSc1ccc2ccc(S)cc2n1

| ion formed | atom | deprotonation enthalpy (eV) |
| --- | --- | --- |
| CSc1ccc2ccc([S-])cc2n1 | S | 14.426 |